Relaxed molecules: calculated positions (Å); atoms in the order of the SMILES, hydrogens last

O1: at (1.196, -1.390, -0.147)
C2: at (0.515, -0.394, -0.211)
C3: at (0.576, 0.580, -1.348)
S4: at (1.538, 2.019, -0.799)
C5: at (-0.425, -0.103, 0.974)
O6: at (-0.102, -0.841, 2.060)
N7: at (-1.831, -0.463, 0.450)
O8: at (-2.279, -1.550, 0.733)
O9: at (-2.362, 0.387, -0.252)
H10: at (1.028, 0.111, -2.215)
H11: at (-0.414, 0.962, -1.587)
H12: at (2.683, 1.353, -0.608)
H13: at (-0.491, 0.955, 1.205)
H14: at (0.368, -1.625, 1.742)

SMILES: O=C(CS)[C@H](O)[N+](=O)[O-]


C1: at (0.544, 2.307, -0.594)
C2: at (-0.836, 1.849, -1.060)
C3: at (-1.813, 3.025, -1.041)
C4: at (-0.751, 1.281, -2.472)
C5: at (-1.336, 0.823, -0.067)
O6: at (-2.515, 0.078, -0.403)
C7: at (-1.276, -0.625, -0.249)
C8: at (-1.168, -1.560, 0.926)
C9: at (0.276, -1.899, 1.192)
C10: at (1.090, -1.010, 1.895)
C11: at (2.436, -1.287, 2.099)
C12: at (2.989, -2.461, 1.596)
C13: at (2.188, -3.353, 0.893)
C14: at (0.841, -3.071, 0.693)
H15: at (0.497, 2.747, 0.403)
H16: at (1.243, 1.469, -0.564)
H17: at (0.942, 3.060, -1.275)
H18: at (-1.469, 3.818, -1.708)
H19: at (-1.904, 3.442, -0.037)
H20: at (-2.802, 2.704, -1.367)
H21: at (0.029, 0.524, -2.552)
H22: at (-1.702, 0.840, -2.770)
H23: at (-0.510, 2.080, -3.174)
H24: at (-1.344, 1.180, 0.962)
H25: at (-0.874, -1.007, -1.182)
H26: at (-1.620, -1.080, 1.794)
H27: at (-1.735, -2.468, 0.717)
H28: at (0.663, -0.096, 2.288)
H29: at (3.052, -0.591, 2.649)
H30: at (4.036, -2.680, 1.756)
H31: at (2.609, -4.269, 0.504)
H32: at (0.219, -3.770, 0.149)

SMILES: CC(C)(C)[C@H]1O[C@@H]1Cc1ccccc1


C1: at (-2.236, -0.169, -2.796)
C2: at (-1.347, -0.239, -1.806)
C3: at (-0.921, -1.516, -1.166)
S4: at (-1.328, -1.470, 0.636)
C5: at (-0.184, -0.277, 1.211)
C6: at (-0.628, 0.922, 1.641)
N7: at (0.110, 1.893, 2.276)
C8: at (-0.319, 3.260, 2.060)
C9: at (1.541, 1.707, 2.329)
C10: at (0.524, -1.896, -1.365)
C11: at (1.431, -1.038, -1.839)
C12: at (0.885, -3.301, -0.981)
H13: at (-2.688, -1.061, -3.209)
H14: at (-2.535, 0.780, -3.217)
H15: at (-0.911, 0.669, -1.403)
H16: at (-1.551, -2.332, -1.529)
H17: at (0.856, -0.562, 1.273)
H18: at (-1.679, 1.161, 1.528)
H19: at (-1.404, 3.313, 2.125)
H20: at (0.106, 3.900, 2.830)
H21: at (-0.010, 3.643, 1.080)
H22: at (1.772, 0.751, 2.797)
H23: at (2.000, 1.723, 1.333)
H24: at (1.980, 2.501, 2.930)
H25: at (2.462, -1.341, -1.959)
H26: at (1.170, -0.033, -2.133)
H27: at (0.647, -3.487, 0.066)
H28: at (0.314, -4.017, -1.574)
H29: at (1.946, -3.488, -1.142)

SMILES: C=C[C@H](S/C=C/N(C)C)C(=C)C


C1: at (-2.226, -0.804, -1.551)
C2: at (-0.983, -1.257, -1.674)
C3: at (0.138, -0.848, -0.777)
O4: at (-0.292, 0.074, 0.168)
C5: at (0.596, 0.320, 1.176)
O6: at (1.621, -0.281, 1.305)
C7: at (0.108, 1.462, 2.022)
S8: at (0.716, 1.410, 3.717)
N9: at (1.226, -0.206, -1.646)
O10: at (1.774, -0.972, -2.418)
O11: at (1.448, 0.980, -1.520)
H12: at (-2.497, -0.098, -0.781)
H13: at (-2.999, -1.141, -2.226)
H14: at (-0.706, -1.961, -2.445)
H15: at (0.649, -1.690, -0.319)
H16: at (-0.978, 1.452, 2.061)
H17: at (0.412, 2.380, 1.518)
H18: at (1.992, 1.182, 3.389)

SMILES: C=C[C@H](OC(=O)CS)[N+](=O)[O-]